## Conformers, calculated (isolated molecules, atoms numbered as in the SMILES, hydrogens last, machine-learned potential, ±0.4 kJ/mol)

### C#C[C@@H]1C[C@@H](NC)[C@@H]2N[C@@H](NC)OC[C@H]21

conformer	shape	relative energy (kJ/mol)
1	C4-C5-N6-C7 -168°; N9-C10-N11-C12 -63°; C5 on C8 equatorial; N11 on C10 axial; C3 on C15 equatorial	0.00
2	C4-C5-N6-C7 74°; N9-C10-N11-C12 -65°; C5 on C8 equatorial; N11 on C10 axial; C3 on C15 equatorial	3.11
3	C4-C5-N6-C7 74°; N9-C10-N11-C12 174°; C5 on C8 equatorial; N11 on C10 axial; C3 on C15 equatorial	15.57
4	C4-C5-N6-C7 -75°; N9-C10-N11-C12 179°	15.76
5	C4-C5-N6-C7 -67°; N9-C10-N11-C12 -169°	16.74

### C#C[C@@H]1C[C@@H](NC)[C@H]2N[C@H](NC)OC[C@@H]21

conformer	shape	relative energy (kJ/mol)
1	C4-C5-N6-C7 -84°; N9-C10-N11-C12 179°; C5 on C8 equatorial; N11 on C10 axial; C3 on C15 equatorial	0.00
2	C4-C5-N6-C7 -82°; N9-C10-N11-C12 168°; hydrogen bond N6-H···N9 2.28 Å	4.54
3	C4-C5-N6-C7 -85°; N9-C10-N11-C12 66°; C5 on C8 equatorial; N11 on C10 axial; C3 on C15 equatorial	5.31
4	C4-C5-N6-C7 -81°; N9-C10-N11-C12 77°; hydrogen bond N6-H···N9 2.30 Å	7.76

### C#C[C@@H]1C[C@@H](NC)CN1[C@@H](CNO)[C@]12CCC[C@@H]1CCC2

conformer	shape	relative energy (kJ/mol)
1	C4-C5-N6-C7 -175°; C8-N9-C10-C11 -21°; N9-C10-C11-N12 -60°; C10-C11-N12-O13 -75°; C11-N12-O13-H37 113°	0.00
2	C4-C5-N6-C7 -70°; C8-N9-C10-C11 -32°; N9-C10-C11-N12 -128°; C10-C11-N12-O13 172°; C11-N12-O13-H37 125°	2.74
3	C4-C5-N6-C7 -176°; C8-N9-C10-C11 -27°; N9-C10-C11-N12 -168°; C10-C11-N12-O13 70°; C11-N12-O13-H37 -126°	10.28
4	C4-C5-N6-C7 -70°; C8-N9-C10-C11 -20°; N9-C10-C11-N12 -62°; C10-C11-N12-O13 -73°; C11-N12-O13-H37 114°	10.87
5	C4-C5-N6-C7 -174°; C8-N9-C10-C11 -23°; N9-C10-C11-N12 -175°; C10-C11-N12-O13 -94°; C11-N12-O13-H37 117°	11.21

### C#C[C@@H]1C[C@@H](NC)CN1[C@H](CNO)[C@]12CCC[C@@H]1CCC2

conformer	shape	relative energy (kJ/mol)
1	C4-C5-N6-C7 -67°; C8-N9-C10-C11 53°; N9-C10-C11-N12 119°; C10-C11-N12-O13 -79°; C11-N12-O13-H37 112°	0.00
2	C4-C5-N6-C7 -71°; C8-N9-C10-C11 -177°; N9-C10-C11-N12 -53°; C10-C11-N12-O13 152°; C11-N12-O13-H37 126°; hydrogen bond N12-H···N9 2.26 Å	4.28
3	C4-C5-N6-C7 -65°; C8-N9-C10-C11 59°; N9-C10-C11-N12 52°; C10-C11-N12-O13 58°; C11-N12-O13-H37 124°	6.66
4	C4-C5-N6-C7 -175°; C8-N9-C10-C11 -175°; N9-C10-C11-N12 90°; C10-C11-N12-O13 64°; C11-N12-O13-H37 125°	8.80

### C#C[C@@H]1C[C@H](NC)CN1[C@@H](CNO)[C@]12CCC[C@@H]1CCC2

conformer	shape	relative energy (kJ/mol)
1	C4-C5-N6-C7 176°; C8-N9-C10-C11 -25°; N9-C10-C11-N12 -64°; C10-C11-N12-O13 -76°; C11-N12-O13-H37 111°	0.00
2	C4-C5-N6-C7 175°; C8-N9-C10-C11 -21°; N9-C10-C11-N12 -80°; C10-C11-N12-O13 160°; C11-N12-O13-H37 125°	6.95
3	C4-C5-N6-C7 174°; C8-N9-C10-C11 -21°; N9-C10-C11-N12 -62°; C10-C11-N12-O13 -77°; C11-N12-O13-H37 112°	12.10
4	C4-C5-N6-C7 174°; C8-N9-C10-C11 -29°; N9-C10-C11-N12 -140°; C10-C11-N12-O13 172°; C11-N12-O13-H37 127°	17.07
5	C4-C5-N6-C7 64°; C8-N9-C10-C11 127°; N9-C10-C11-N12 -84°; C10-C11-N12-O13 162°; C11-N12-O13-H37 124°	19.92

### C#C[C@@H]1C[C@@H](NC)CN1[C@H](N)C#N

conformer	shape	relative energy (kJ/mol)
1	C4-C5-N6-C7 -78°; C8-N9-C10-N11 58°; N9-C10-N11-H26 155°	0.00
2	C4-C5-N6-C7 -173°; C8-N9-C10-N11 -170°; N9-C10-N11-H26 50°	1.20
3	C4-C5-N6-C7 180°; C8-N9-C10-N11 58°; N9-C10-N11-H26 -86°	2.18
4	C4-C5-N6-C7 -67°; C8-N9-C10-N11 -173°; N9-C10-N11-H26 179°	4.79
5	C4-C5-N6-C7 45°; C8-N9-C10-N11 -170°; N9-C10-N11-H26 -68°	8.05